**Reaction energies (calculated, gas phase, 298.15 K, from a machine-learned potential, ±0.8 kcal/mol)**

reaction	type	heat of reaction (kcal/mol)	ΔG (kcal/mol)	log10 K
CC(C)(C)c1cccnc1Cc1ccccc1 + chlorine, ClCl -> CC(C)(C)c1cccnc1Cc1cccc(Cl)c1 + hydrogen chloride, Cl	chlorination of the aromatic ring	-29.9	-29.1	21.3
CC(C)(C)c1cccnc1Cc1ccccc1 + chlorine, ClCl -> CC(C)(CCl)c1cccnc1Cc1ccccc1 + hydrogen chloride, Cl	chlorination of a saturated carbon	-28.7	-27.8	20.3
CC(C)(C)c1cccnc1F + chlorine, ClCl -> CC(C)(C)c1ccc(Cl)nc1F + hydrogen chloride, Cl	chlorination of the aromatic ring	-29.9	-29.5	21.6
CC(C)(C)c1cccnc1F + nitric acid, O[N+](=O)[O-] -> CC(C)(C)c1cc([N+](=O)[O-])cnc1F + water, O	nitration of the aromatic ring with nitric acid	-28.4	-27.1	19.8
CC(C)(C)c1cccnc1N + chlorine, ClCl -> CC(C)(C)c1c(Cl)ccnc1N + hydrogen chloride, Cl	chlorination of the aromatic ring	-20.9	-20.1	14.8
CC(C)(C)c1cccnc1N + chlorine, ClCl -> CC(C)(C)c1ccc(Cl)nc1N + hydrogen chloride, Cl	chlorination of the aromatic ring	-31.4	-30.9	22.7
CC(C)(C)c1cccnc1S(C)(=O)=O + methane, C -> ethane, CC + CC(C)c1cccnc1S(C)(=O)=O	exchange of groups with methane	-2.5	-4.6	3.4
CC(C)(C)c1cccnc1S(C)(=O)=O + chlorine, ClCl -> CC(C)(C)c1cccnc1S(=O)(=O)CCl + hydrogen chloride, Cl	chlorination of a saturated carbon	-23.1	-22.3	16.4